# Reaction enthalpies from bond strengths, computed (gas phase, 298.15 K, bond dissociation enthalpies in kcal/mol, ±0.6 kcal/mol)

CC(C)(C)CNc1cccc(C(N)=O)c1 + chlorine (ClCl) -> NC(=O)Cl + CC(C)(C)CNc1cccc(Cl)c1
Broken: C-C in CC(C)(C)CNc1cccc(C(N)=O)c1 100.9, Cl-Cl in chlorine (ClCl) 57.8
Formed: C-Cl in NC(=O)Cl 84.4, C-Cl in CC(C)(C)CNc1cccc(Cl)c1 97.1
ΔH = 158.7 - 181.5 = -22.8 kcal/mol

CC(C)(C)CNc1cccc(C2CC2)c1 + chloromethane (CCl) -> CNCC(C)(C)C + Clc1cccc(C2CC2)c1
Broken: N-C in CC(C)(C)CNc1cccc(C2CC2)c1 99.2, C-Cl in chloromethane (CCl) 83.6
Formed: N-C in CNCC(C)(C)C 80.3, C-Cl in Clc1cccc(C2CC2)c1 97.0
ΔH = 182.8 - 177.3 = 5.5 kcal/mol